Computed bonds broken and formed (isolated molecules, 298.15 K, bond dissociation enthalpies in kJ/mol, from a machine-learned potential, ±3 kJ/mol)

CCc1ccc2cc(C(N)=O)oc2c1 + chlorine, ClCl -> CCc1ccc2c(Cl)c(C(N)=O)oc2c1 + hydrogen chloride, Cl
Broken: C-H in CCc1ccc2cc(C(N)=O)oc2c1 508.0, Cl-Cl in chlorine, ClCl 242.0
Formed: C-Cl in CCc1ccc2c(Cl)c(C(N)=O)oc2c1 422.6, H-Cl in hydrogen chloride, Cl 431.1
ΔH = 750.0 - 853.7 = -103.7 kJ/mol